Proton affinities, calculated (isolated molecules, 298.15 K, ±0.02 eV)

**C#Cc1[nH]ncc1F**

ion formed: atom; proton affinity (eV)
C#Cc1[nH][nH+]cc1F: N; 8.937

**N#Cn1cnc(F)n1**

N#Cn1c[nH+]c(F)n1: N; 8.062
N#Cn1cnc(F)[nH+]1: N; 7.721
[NH+]#Cn1cnc(F)n1: N; 7.506